A distorted molecule: computed positions (Å), displacements from the relaxed shape (Å), forces (eV/Å, ±0.009) and work on the way back, half of force times distance (eV); atoms in the order of the SMILES, hydrogens last

N#CCCOCc1ccc([N+](=O)[O-])cc1

25
positions, displacements, forces, work
N 3.303 1.540 0.870 0.011 -0.008 0.005 -0.114 -0.422 0.278 -0.002
C 2.958 0.729 1.626 0.010 -0.016 0.004 -0.114 0.565 -0.037 0.005
C 2.475 -0.275 2.580 -0.001 0.012 0.034 0.028 -1.012 -1.328 0.029
C 1.084 -0.802 2.164 -0.015 -0.017 0.020 0.946 1.468 -1.399 0.034
O 0.207 0.305 2.285 0.001 0.008 -0.001 -0.663 -0.680 0.005 0.003
C -1.081 0.036 1.705 -0.026 -0.013 0.006 1.265 1.463 -0.964 0.029
C -1.044 0.123 0.162 -0.019 0.036 -0.028 -0.937 -1.294 1.357 0.033
C -0.135 0.920 -0.517 -0.025 0.019 -0.039 1.050 0.659 2.568 0.057
C -0.103 0.952 -1.867 0.000 -0.007 -0.002 1.343 1.676 -1.363 0.005
C -1.037 0.227 -2.520 -0.006 0.023 0.045 -1.602 -1.542 -2.195 0.062
N -1.065 0.251 -4.049 -0.033 -0.009 -0.017 3.069 2.400 3.052 0.087
O -0.213 0.982 -4.549 -0.011 0.006 0.023 -0.268 -0.155 -0.408 0.004
O -1.848 -0.407 -4.611 0.014 0.007 0.013 -2.445 -1.987 -1.903 0.036
C -1.968 -0.626 -1.932 -0.013 -0.014 -0.001 0.417 0.260 1.199 0.005
C -1.962 -0.703 -0.514 -0.024 -0.034 0.029 1.255 1.452 -2.307 0.073
H 3.196 -1.105 2.520 0.008 0.007 -0.026 -0.262 0.199 0.307 0.004
H 2.446 0.121 3.573 0.010 -0.010 0.023 0.017 0.268 0.539 -0.005
H 0.819 -1.618 2.788 0.017 -0.007 -0.010 -0.484 -0.774 0.700 0.005
H 1.111 -1.136 1.096 -0.004 0.010 -0.016 0.055 0.083 0.757 0.006
H -1.463 -0.911 2.007 -0.009 0.002 -0.032 -0.222 -0.873 0.289 0.004
H -1.724 0.812 2.098 -0.013 -0.022 0.023 -0.175 0.143 0.067 0.000
H 0.608 1.502 0.080 -0.001 0.024 -0.007 -0.769 -0.555 -0.595 0.004
H 0.615 1.601 -2.421 0.013 0.026 -0.021 -0.747 -0.788 0.509 0.020
H -2.623 -1.212 -2.558 0.029 -0.026 -0.041 -0.023 0.048 0.080 0.003
H -2.634 -1.360 -0.045 0.008 -0.051 -0.015 -0.622 -0.602 0.791 -0.007

Sum of the work: 0.495 eV. Energy above the relaxed shape: 0.493 eV